Conformers of CCO[C@@H]1CC[C@@H](F)C[C@@H](C(F)F)C1 (computed, gas phase, atoms numbered as in the SMILES, hydrogens last, from a machine-learned potential, ±0.1 kcal/mol):

conformer	shape	relative energy (kcal/mol)
1	C1-C2-O3-C4 -179°; C2-O3-C4-C5 -162°; C9-C10-C11-F12 -58°	0.00
2	C1-C2-O3-C4 176°; C2-O3-C4-C5 -83°; C9-C10-C11-F12 -179°	1.01
3	C1-C2-O3-C4 171°; C2-O3-C4-C5 -170°; C9-C10-C11-F12 180°	1.24
4	C1-C2-O3-C4 84°; C2-O3-C4-C5 -158°; C9-C10-C11-F12 -59°	1.39
5	C1-C2-O3-C4 179°; C2-O3-C4-C5 -82°; C9-C10-C11-F12 -170°	2.13